# Geometry (computed, isolated molecules, Å, at the energy minimum)

## C1C[C@@H]2CNCN[C@H]2C1, C7H14N2

Rotational constants (GHz): 3.118, 1.399, 1.039

23
C1C[C@@H]2CNCN[C@H]2C1
H -1.799 1.774 1.179
H 2.175 -1.366 -0.478
H 0.127 1.520 -0.309
H -1.792 1.005 -1.808
C -0.255 0.646 2.292
C -1.290 0.812 1.146
C -0.467 0.618 -0.121
H -0.072 -1.384 0.475
H 1.760 0.829 1.451
H 1.485 -0.718 2.252
N -0.161 -0.131 -2.443
H 0.240 -2.034 -1.787
H -0.640 -0.010 3.070
C -1.148 0.217 -1.417
C 0.797 -1.103 -1.965
H 1.535 -1.286 -2.743
H -0.036 1.602 2.764
H 0.342 0.707 -2.710
H -2.056 0.036 1.209
C 0.516 -0.463 0.301
C 1.018 0.052 1.638
H -1.776 -0.662 -1.243
N 1.498 -0.663 -0.750

## C1C[C@@H]2CNCN[C@@H]2CN1, C7H15N3

Rotational constants (GHz): 2.405, 1.163, 0.943

25
C1C[C@@H]2CNCN[C@@H]2CN1
H -1.136 0.001 3.083
H -0.725 -2.376 -0.079
H 1.582 1.052 0.221
H -1.555 2.033 2.007
H 0.862 1.606 -2.159
C -0.507 1.499 0.196
H -0.976 -2.100 -2.385
C -0.207 -1.528 -1.871
H -0.333 2.532 -0.113
H 0.012 -1.803 2.134
H 0.763 -2.021 -2.038
C 0.515 -0.797 0.299
C 0.218 -0.786 1.792
N -0.931 0.052 2.095
H 1.858 0.168 -1.968
H 0.197 1.856 2.192
H -1.421 1.146 -0.282
C 0.675 0.633 -0.231
H 1.131 -0.442 2.302
H 1.478 -1.318 0.158
N -0.112 -0.212 -2.462
H -1.020 0.231 -2.391
C -0.697 1.434 1.703
C 0.875 0.595 -1.749
N -0.545 -1.453 -0.455

## C1C[C@@H]2CNCN[C@H]2CN1, C7H15N3

Rotational constants (GHz): 2.591, 1.059, 0.803

25
C1C[C@@H]2CNCN[C@H]2CN1
H 1.438 0.135 0.388
H 1.393 -2.306 0.330
C -0.993 0.302 1.625
H 1.889 -1.043 -1.759
H -1.457 -0.307 -0.370
C 0.638 -0.460 -0.094
H 1.095 -1.107 2.440
H -1.975 0.741 1.807
C 0.938 -0.535 -1.584
C -0.609 1.658 -0.502
H -0.116 2.527 -2.429
C -0.237 1.542 -1.979
H 1.779 1.290 -1.878
H -1.567 2.174 -0.394
C -0.677 0.277 0.134
H -0.258 0.932 2.137
N 0.540 -1.786 0.500
H 0.158 -1.131 -2.064
H 0.290 -2.687 2.364
N 0.981 0.773 -2.226
N -0.946 -1.023 2.242
H -1.049 1.042 -2.514
H 0.142 2.263 0.017
H -1.701 -1.586 1.867
C 0.303 -1.684 1.941

## C1C[C@@H]2CNCN[C@@H]2N1, C6H13N3

Rotational constants (GHz): 2.904, 1.557, 1.255

22
C1C[C@@H]2CNCN[C@@H]2N1
C -1.214 0.475 1.293
C 0.038 -1.128 -1.885
H 2.310 0.663 -0.040
H 1.947 -1.565 -1.196
H -0.238 -1.974 -2.512
H -1.030 0.208 2.336
H -1.358 0.453 -1.366
C 0.813 -0.690 0.275
H -2.061 -1.154 -1.240
N 0.995 -1.570 -0.856
C 0.866 1.604 1.058
H -2.292 0.596 1.181
C -1.153 -0.577 -1.077
H 0.451 -0.344 -2.523
H 1.341 2.566 0.879
H 1.285 -1.125 1.166
N -0.569 1.763 1.060
N 1.298 0.671 0.017
C -0.709 -0.651 0.394
H -1.023 -1.608 0.814
H 1.150 1.262 2.064
H -0.848 2.125 0.156

## C1C[C@@H]2CNCN[C@H]2N1, C6H13N3

Rotational constants (GHz): 3.166, 1.427, 1.056

22
C1C[C@@H]2CNCN[C@H]2N1
H 1.714 1.144 1.784
H 0.837 1.200 -0.405
H -0.826 1.463 1.390
H 1.698 -1.436 0.416
N 0.718 -0.441 -1.763
C 0.716 0.103 -0.422
C 1.508 0.072 1.795
N 0.166 -0.104 2.341
C -0.886 0.371 1.436
C -0.609 -0.129 -2.343
H 2.217 -0.400 2.471
H -1.619 1.356 -1.100
H -1.856 0.118 1.863
H -0.765 -1.303 0.113
N 1.754 -0.422 0.437
C -1.505 0.271 -1.145
H -0.556 0.679 -3.075
H -2.499 -0.167 -1.208
H -1.000 -1.010 -2.851
H 1.474 -0.068 -2.319
H 0.012 -1.085 2.539
C -0.694 -0.212 0.047

## C1C[C@@H]2CNCN[C@@H]3CC[C@@]23CN1, C10H19N3

Rotational constants (GHz): 1.122, 0.834, 0.626

32
C1C[C@@H]2CNCN[C@@H]3CC[C@@]23CN1
C -0.987 0.449 1.329
H 2.186 -0.970 -1.745
C 1.164 1.478 1.829
H -2.068 -1.936 -0.300
C -2.081 -0.607 1.540
H 0.679 0.447 -3.094
H -0.426 1.242 3.097
H 1.296 2.214 -1.451
H 1.481 2.152 2.624
C -0.083 0.618 -1.070
H -1.717 -1.439 2.138
N 0.004 0.723 2.343
H 0.227 2.861 0.622
C -0.537 -0.296 0.060
C -1.970 -0.900 0.022
N 0.752 -2.198 -0.906
C 0.247 -0.196 -2.322
N 1.018 2.234 0.603
H 1.986 0.782 1.652
H -0.916 1.294 -1.297
H 1.432 -1.008 0.644
H 0.132 -2.090 1.080
C 0.481 -1.416 0.298
H -3.041 -0.273 1.927
H -0.679 -0.609 -2.733
H -2.653 -0.281 -0.560
H -1.489 1.364 0.979
H 1.331 -1.980 -2.890
H -0.092 -2.686 -1.183
H 2.015 0.885 -0.578
C 1.198 -1.353 -2.008
C 1.112 1.495 -0.650